Computed bond dissociation enthalpies (isolated molecules, 298.15 K, from a machine-learned potential, ±3 kJ/mol)

**COCC1(S(=O)(=O)CN(C)C)CC(B(O)O)NC1CO**

bond: radicals formed; bond dissociation enthalpy (kJ/mol)
C-S: COCC1([S](=O)=O)CC(B(O)O)NC1CO + [CH2]N(C)C; 244.5
C-S: COC[C]1CC(B(O)O)NC1CO + CN(C)C[S](=O)=O; 249.9
C-C: COCC1(S(=O)(=O)CN(C)C)[CH]NC(B(O)O)C1 + [CH2]O; 321.7
C-N: [CH2]S(=O)(=O)C1(COC)CC(B(O)O)NC1CO + C[N]C; 328.6
C-N: C[N]CS(=O)(=O)C1(COC)CC(B(O)O)NC1CO + [CH3] (methyl radical); 335.2
C-H: COCC1(S(=O)(=O)CN(C)C)C[C](B(O)O)NC1CO + [H] (hydrogen atom); 345.5
C-C: [CH2]OC + CN(C)CS(=O)(=O)[C]1CC(B(O)O)NC1CO; 346.1
C-O: [CH3] (methyl radical) + CN(C)CS(=O)(=O)C1(C[O])CC(B(O)O)NC1CO; 356.8
C-O: C[O] (methoxy radical) + [CH2]C1(S(=O)(=O)CN(C)C)CC(B(O)O)NC1CO; 361.2
C-H: COCC1(S(=O)(=O)[CH]N(C)C)CC(B(O)O)NC1CO + [H] (hydrogen atom); 366.2
C-H: COCC1(S(=O)(=O)CN(C)C)CC(B(O)O)N[C]1CO + [H] (hydrogen atom); 377.9
C-H: COCC1(S(=O)(=O)CN(C)C)CC(B(O)O)NC1[CH]O + [H] (hydrogen atom); 381.7
C-H: [CH2]N(C)CS(=O)(=O)C1(COC)CC(B(O)O)NC1CO + [H] (hydrogen atom); 386.7
N-H: COCC1(S(=O)(=O)CN(C)C)CC(B(O)O)[N]C1CO + [H] (hydrogen atom); 390.6
C-H: CO[CH]C1(S(=O)(=O)CN(C)C)CC(B(O)O)NC1CO + [H] (hydrogen atom); 396.3
C-H: COCC1(S(=O)(=O)CN(C)C)[CH]C(B(O)O)NC1CO + [H] (hydrogen atom); 398.0
C-O: [CH2]C1NC(B(O)O)CC1(COC)S(=O)(=O)CN(C)C + [OH] (hydroxyl radical); 400.0
C-B: COCC1(S(=O)(=O)CN(C)C)C[CH]NC1CO + O[B]O; 401.9
C-H: [CH2]OCC1(S(=O)(=O)CN(C)C)CC(B(O)O)NC1CO + [H] (hydrogen atom); 408.7
O-H: COCC1(S(=O)(=O)CN(C)C)CC(B(O)O)NC1C[O] + [H] (hydrogen atom); 443.7
O-H: COCC1(S(=O)(=O)CN(C)C)CC(B([O])O)NC1CO + [H] (hydrogen atom); 487.5
B-O: COCC1(S(=O)(=O)CN(C)C)CC([B]O)NC1CO + [OH] (hydroxyl radical); 635.4

**COCCC(Oc1cccc(OC(F)(F)F)c1)c1ccc(Cl)nc1**

C-O: COCC[CH]c1ccc(Cl)nc1 + [O]c1cccc(OC(F)(F)F)c1; 244.2
C-C: [CH2]COC + FC(F)(F)Oc1cccc(O[CH]c2ccc(Cl)nc2)c1; 330.3
C-O: COCCC(Oc1cccc([O])c1)c1ccc(Cl)nc1 + F[C](F)F; 336.5
C-O: [CH3] (methyl radical) + [O]CCC(Oc1cccc(OC(F)(F)F)c1)c1ccc(Cl)nc1; 354.6
C-H: COCC[C](Oc1cccc(OC(F)(F)F)c1)c1ccc(Cl)nc1 + [H] (hydrogen atom); 361.4
C-O: C[O] (methoxy radical) + [CH2]CC(Oc1cccc(OC(F)(F)F)c1)c1ccc(Cl)nc1; 366.4
C-C: [CH2]OC + [CH2]C(Oc1cccc(OC(F)(F)F)c1)c1ccc(Cl)nc1; 375.3
C-Cl: COCCC(Oc1cccc(OC(F)(F)F)c1)c1cc[c]nc1 + [Cl] (chlorine atom); 389.3
C-H: CO[CH]CC(Oc1cccc(OC(F)(F)F)c1)c1ccc(Cl)nc1 + [H] (hydrogen atom); 399.4
C-H: [CH2]OCCC(Oc1cccc(OC(F)(F)F)c1)c1ccc(Cl)nc1 + [H] (hydrogen atom); 404.2
C-H: COC[CH]C(Oc1cccc(OC(F)(F)F)c1)c1ccc(Cl)nc1 + [H] (hydrogen atom); 418.1
C-C: COCC[CH]Oc1cccc(OC(F)(F)F)c1 + Clc1cc[c]cn1; 430.3
C-O: COCCC([O])c1ccc(Cl)nc1 + FC(F)(F)Oc1c[c]ccc1; 433.6
C-H: COCCC(Oc1cccc(OC(F)(F)F)c1)c1[c]nc(Cl)cc1 + [H] (hydrogen atom); 454.7
C-O: COCCC(Oc1c[c]ccc1)c1ccc(Cl)nc1 + [O]C(F)(F)F; 461.2
C-H: COCCC(Oc1cccc(OC(F)(F)F)c1)c1[c]cc(Cl)nc1 + [H] (hydrogen atom); 472.2
C-H: COCCC(Oc1c[c]cc(OC(F)(F)F)c1)c1ccc(Cl)nc1 + [H] (hydrogen atom); 473.3
C-H: COCCC(Oc1[c]ccc(OC(F)(F)F)c1)c1ccc(Cl)nc1 + [H] (hydrogen atom); 476.0
C-H: COCCC(Oc1[c]c(OC(F)(F)F)ccc1)c1ccc(Cl)nc1 + [H] (hydrogen atom); 478.2
C-H: COCCC(Oc1cccc(OC(F)(F)F)c1)c1c[c]c(Cl)nc1 + [H] (hydrogen atom); 478.6
C-H: COCCC(Oc1cc[c]c(OC(F)(F)F)c1)c1ccc(Cl)nc1 + [H] (hydrogen atom); 481.0
C-F: COCCC(Oc1cccc(O[C](F)F)c1)c1ccc(Cl)nc1 + [F] (fluorine atom); 531.7